# Conformers (computed, isolated molecules, atoms numbered as in the SMILES, hydrogens last, from a machine-learned potential, ±0.4 kJ/mol)

## OCC[C@@H](O)[C@@H](O)c1ccco1

{"conformer": "1", "shape": "H13-O1-C2-C3 174°; O1-C2-C3-C4 -79°; C2-C3-C4-O5 -67°; C3-C4-O5-H19 177°; C3-C4-C6-O7 49°; hydrogen bond O7-H···O1 1.95 Å", "relative_energy_kj_per_mol": 0.00}
{"conformer": "2", "shape": "H13-O1-C2-C3 65°; O1-C2-C3-C4 43°; C2-C3-C4-O5 41°; C3-C4-O5-H19 -68°; C3-C4-C6-O7 -66°; hydrogen bond O5-H···O1 2.26 Å; hydrogen bond O7-H···O5 2.21 Å", "relative_energy_kj_per_mol": 5.22}
{"conformer": "3", "shape": "H13-O1-C2-C3 -161°; O1-C2-C3-C4 58°; C2-C3-C4-O5 -57°; C3-C4-O5-H19 32°; C3-C4-C6-O7 -179°; hydrogen bond O5-H···O1 1.86 Å; hydrogen bond O7-H···O5 2.09 Å", "relative_energy_kj_per_mol": 5.79}
{"conformer": "4", "shape": "H13-O1-C2-C3 -177°; O1-C2-C3-C4 -56°; C2-C3-C4-O5 178°; C3-C4-O5-H19 60°; C3-C4-C6-O7 -175°; hydrogen bond O7-H···O5 2.13 Å", "relative_energy_kj_per_mol": 7.17}
{"conformer": "5", "shape": "H13-O1-C2-C3 68°; O1-C2-C3-C4 64°; C2-C3-C4-O5 68°; C3-C4-O5-H19 62°; C3-C4-C6-O7 -179°; hydrogen bond O7-H···O5 2.16 Å", "relative_energy_kj_per_mol": 9.35}

## OCC[C@@H](O)[C@@H](O)c1cccs1

{"conformer": "1", "shape": "H13-O1-C2-C3 46°; O1-C2-C3-C4 -73°; C2-C3-C4-O5 61°; C3-C4-O5-H19 176°; C3-C4-C6-O7 -177°; hydrogen bond O1-H···O5 2.00 Å", "relative_energy_kj_per_mol": 0.00}
{"conformer": "2", "shape": "H13-O1-C2-C3 48°; O1-C2-C3-C4 -75°; C2-C3-C4-O5 58°; C3-C4-O5-H19 179°; C3-C4-C6-O7 61°; hydrogen bond O1-H···O5 2.00 Å", "relative_energy_kj_per_mol": 0.18}
{"conformer": "3", "shape": "H13-O1-C2-C3 177°; O1-C2-C3-C4 -61°; C2-C3-C4-O5 72°; C3-C4-O5-H19 -43°; C3-C4-C6-O7 -178°; hydrogen bond O5-H···O1 1.95 Å; hydrogen bond O7-H···O5 2.16 Å", "relative_energy_kj_per_mol": 0.70}
{"conformer": "4", "shape": "H13-O1-C2-C3 -77°; O1-C2-C3-C4 52°; C2-C3-C4-O5 48°; C3-C4-O5-H19 174°; C3-C4-C6-O7 -179°; hydrogen bond O5-H···O7 2.21 Å", "relative_energy_kj_per_mol": 1.73}
{"conformer": "5", "shape": "H13-O1-C2-C3 -75°; O1-C2-C3-C4 -61°; C2-C3-C4-O5 68°; C3-C4-O5-H19 -47°; C3-C4-C6-O7 -177°; hydrogen bond O5-H···O1 1.97 Å; hydrogen bond O7-H···O5 2.14 Å", "relative_energy_kj_per_mol": 4.85}

## OCCC[C@@H](O)[C@@H](O)B(O)O

{"conformer": "1", "shape": "H12-O1-C2-C3 70°; O1-C2-C3-C4 -64°; C2-C3-C4-C5 -177°; C3-C4-C5-O6 63°; C4-C5-O6-H20 -164°; hydrogen bond O8-H···O6 2.27 Å; hydrogen bond O10-H···O8 2.14 Å", "relative_energy_kj_per_mol": 0.00}
{"conformer": "2", "shape": "H12-O1-C2-C3 59°; O1-C2-C3-C4 177°; C2-C3-C4-C5 -180°; C3-C4-C5-O6 56°; C4-C5-O6-H20 53°; hydrogen bond O10-H···O8 2.11 Å", "relative_energy_kj_per_mol": 14.84}
{"conformer": "3", "shape": "H12-O1-C2-C3 -68°; O1-C2-C3-C4 -61°; C2-C3-C4-C5 178°; C3-C4-C5-O6 61°; C4-C5-O6-H20 48°; hydrogen bond O10-H···O6 1.94 Å; hydrogen bond O11-H···O8 2.30 Å", "relative_energy_kj_per_mol": 17.97}
{"conformer": "4", "shape": "H12-O1-C2-C3 65°; O1-C2-C3-C4 61°; C2-C3-C4-C5 -175°; C3-C4-C5-O6 62°; C4-C5-O6-H20 67°; hydrogen bond O6-H···O10 2.09 Å; hydrogen bond O8-H···O6 2.22 Å", "relative_energy_kj_per_mol": 28.48}
{"conformer": "5", "shape": "H12-O1-C2-C3 -65°; O1-C2-C3-C4 -62°; C2-C3-C4-C5 176°; C3-C4-C5-O6 61°; C4-C5-O6-H20 -72°; hydrogen bond O8-H···O11 2.20 Å", "relative_energy_kj_per_mol": 32.06}

## OCCC[C@@H](O)[C@@H](O)Br

{"conformer": "1", "shape": "H10-O1-C2-C3 176°; O1-C2-C3-C4 74°; C2-C3-C4-C5 -73°; C3-C4-C5-O6 77°; C4-C5-O6-H18 -63°; hydrogen bond O6-H···O1 1.80 Å; hydrogen bond O8-H···O6 2.08 Å", "relative_energy_kj_per_mol": 0.00}
{"conformer": "2", "shape": "H10-O1-C2-C3 -51°; O1-C2-C3-C4 -69°; C2-C3-C4-C5 63°; C3-C4-C5-O6 -61°; C4-C5-O6-H18 48°; hydrogen bond O6-H···O1 1.74 Å; hydrogen bond O8-H···O6 2.12 Å", "relative_energy_kj_per_mol": 2.81}
{"conformer": "3", "shape": "H10-O1-C2-C3 -179°; O1-C2-C3-C4 -62°; C2-C3-C4-C5 180°; C3-C4-C5-O6 64°; C4-C5-O6-H18 62°; hydrogen bond O8-H···O6 2.23 Å", "relative_energy_kj_per_mol": 3.55}
{"conformer": "4", "shape": "H10-O1-C2-C3 83°; O1-C2-C3-C4 -55°; C2-C3-C4-C5 -51°; C3-C4-C5-O6 84°; C4-C5-O6-H18 69°; hydrogen bond O1-H···O6 2.17 Å; hydrogen bond O8-H···O6 2.27 Å", "relative_energy_kj_per_mol": 5.10}
{"conformer": "5", "shape": "H10-O1-C2-C3 78°; O1-C2-C3-C4 -53°; C2-C3-C4-C5 -54°; C3-C4-C5-O6 78°; C4-C5-O6-H18 179°; hydrogen bond O1-H···O6 2.06 Å", "relative_energy_kj_per_mol": 6.90}

## OCCC[C@@H](O)[C@H](O)Br

{"conformer": "1", "shape": "H10-O1-C2-C3 175°; O1-C2-C3-C4 76°; C2-C3-C4-C5 -73°; C3-C4-C5-O6 73°; C4-C5-O6-H18 -61°; hydrogen bond O6-H···O1 1.78 Å; hydrogen bond O8-H···O6 2.05 Å", "relative_energy_kj_per_mol": 0.00}
{"conformer": "2", "shape": "H10-O1-C2-C3 177°; O1-C2-C3-C4 -76°; C2-C3-C4-C5 54°; C3-C4-C5-O6 50°; C4-C5-O6-H18 -80°; hydrogen bond O6-H···O1 1.97 Å; hydrogen bond O8-H···O6 2.07 Å", "relative_energy_kj_per_mol": 0.18}
{"conformer": "3", "shape": "H10-O1-C2-C3 -179°; O1-C2-C3-C4 -178°; C2-C3-C4-C5 179°; C3-C4-C5-O6 66°; C4-C5-O6-H18 -170°; hydrogen bond O8-H···O6 2.22 Å", "relative_energy_kj_per_mol": 3.05}
{"conformer": "4", "shape": "H10-O1-C2-C3 -77°; O1-C2-C3-C4 49°; C2-C3-C4-C5 56°; C3-C4-C5-O6 -73°; C4-C5-O6-H18 176°; hydrogen bond O1-H···O6 2.05 Å", "relative_energy_kj_per_mol": 5.18}
{"conformer": "5", "shape": "H10-O1-C2-C3 178°; O1-C2-C3-C4 73°; C2-C3-C4-C5 -77°; C3-C4-C5-O6 77°; C4-C5-O6-H18 -58°; hydrogen bond O6-H···O1 1.82 Å", "relative_energy_kj_per_mol": 8.24}

## OCCC[C@@H](O)[C@@H](O)C(F)(F)F

{"conformer": "1", "shape": "H13-O1-C2-C3 68°; O1-C2-C3-C4 74°; C2-C3-C4-C5 -70°; C3-C4-C5-O6 72°; C4-C5-O6-H21 -60°; hydrogen bond O6-H···O1 1.77 Å; hydrogen bond O8-H···O6 2.15 Å", "relative_energy_kj_per_mol": 0.00}
{"conformer": "2", "shape": "H13-O1-C2-C3 -68°; O1-C2-C3-C4 79°; C2-C3-C4-C5 -67°; C3-C4-C5-O6 72°; C4-C5-O6-H21 67°; hydrogen bond O1-H···O6 1.88 Å", "relative_energy_kj_per_mol": 5.72}
{"conformer": "3", "shape": "H13-O1-C2-C3 -63°; O1-C2-C3-C4 -177°; C2-C3-C4-C5 -179°; C3-C4-C5-O6 64°; C4-C5-O6-H21 56°; hydrogen bond O8-H···O6 2.10 Å", "relative_energy_kj_per_mol": 9.43}
{"conformer": "4", "shape": "H13-O1-C2-C3 175°; O1-C2-C3-C4 -75°; C2-C3-C4-C5 77°; C3-C4-C5-O6 -67°; C4-C5-O6-H21 53°; hydrogen bond O6-H···O1 1.81 Å", "relative_energy_kj_per_mol": 10.39}
{"conformer": "5", "shape": "H13-O1-C2-C3 -69°; O1-C2-C3-C4 -62°; C2-C3-C4-C5 176°; C3-C4-C5-O6 63°; C4-C5-O6-H21 173°; hydrogen bond O6-H···O8 2.21 Å", "relative_energy_kj_per_mol": 11.60}